Bond strengths, computed (isolated molecules, 298.15 K, ±0.019 eV)

**C=CCC(Br)CO**

{"bond": "C-Br", "radicals_formed": "C=CC[CH]CO + bromine atom ([Br])", "bond_dissociation_enthalpy_ev": 3.152}
{"bond": "C-C", "radicals_formed": "allyl radical ([CH2]C=C) + OC[CH]Br", "bond_dissociation_enthalpy_ev": 3.305}
{"bond": "C-H", "radicals_formed": "C=C[CH]C(Br)CO + hydrogen atom ([H])", "bond_dissociation_enthalpy_ev": 3.675}
{"bond": "C-C", "radicals_formed": "C=CC[CH]Br + [CH2]O", "bond_dissociation_enthalpy_ev": 3.804}
{"bond": "C-H", "radicals_formed": "C=CCC(Br)[CH]O + hydrogen atom ([H])", "bond_dissociation_enthalpy_ev": 4.031}
{"bond": "C-O", "radicals_formed": "[CH2]C(Br)CC=C + hydroxyl radical ([OH])", "bond_dissociation_enthalpy_ev": 4.051}
{"bond": "C-C", "radicals_formed": "vinyl radical ([CH]=C) + [CH2]C(Br)CO", "bond_dissociation_enthalpy_ev": 4.254}
{"bond": "C-H", "radicals_formed": "C=CC[C](Br)CO + hydrogen atom ([H])", "bond_dissociation_enthalpy_ev": 4.281}
{"bond": "O-H", "radicals_formed": "C=CCC(Br)C[O] + hydrogen atom ([H])", "bond_dissociation_enthalpy_ev": 4.605}
{"bond": "C-H", "radicals_formed": "C=[C]CC(Br)CO + hydrogen atom ([H])", "bond_dissociation_enthalpy_ev": 4.687}
{"bond": "C-H", "radicals_formed": "[CH]=CCC(Br)CO + hydrogen atom ([H])", "bond_dissociation_enthalpy_ev": 4.841}

**C=C(C)CC[SiH3]**

{"bond": "C-C", "radicals_formed": "[CH2]C(=C)C + [CH2][SiH3]", "bond_dissociation_enthalpy_ev": 3.178}
{"bond": "C-H", "radicals_formed": "C=C(C)[CH]C[SiH3] + hydrogen atom ([H])", "bond_dissociation_enthalpy_ev": 3.675}
{"bond": "C-Si", "radicals_formed": "[CH2]CC(=C)C + [SiH3]", "bond_dissociation_enthalpy_ev": 3.719}
{"bond": "C-H", "radicals_formed": "[CH2]C(=C)CC[SiH3] + hydrogen atom ([H])", "bond_dissociation_enthalpy_ev": 3.850}
{"bond": "Si-H", "radicals_formed": "C=C(C)CC[SiH2] + hydrogen atom ([H])", "bond_dissociation_enthalpy_ev": 4.015}
{"bond": "C-C", "radicals_formed": "C=[C]C + [CH2]C[SiH3]", "bond_dissociation_enthalpy_ev": 4.161}
{"bond": "C-H", "radicals_formed": "C=C(C)C[CH][SiH3] + hydrogen atom ([H])", "bond_dissociation_enthalpy_ev": 4.224}
{"bond": "C-C", "radicals_formed": "C=[C]CC[SiH3] + methyl radical ([CH3])", "bond_dissociation_enthalpy_ev": 4.299}
{"bond": "C-H", "radicals_formed": "[CH]=C(C)CC[SiH3] + hydrogen atom ([H])", "bond_dissociation_enthalpy_ev": 4.851}

**N#CCCCCCF**

{"bond": "C-C", "radicals_formed": "[CH2]C#N + [CH2]CCCF", "bond_dissociation_enthalpy_ev": 3.619}
{"bond": "C-C", "radicals_formed": "[CH2]CCC#N + [CH2]CF", "bond_dissociation_enthalpy_ev": 3.924}
{"bond": "C-C", "radicals_formed": "[CH2]CC#N + [CH2]CCF", "bond_dissociation_enthalpy_ev": 3.938}
{"bond": "C-C", "radicals_formed": "[CH2]CCCC#N + [CH2]F", "bond_dissociation_enthalpy_ev": 3.979}
{"bond": "C-H", "radicals_formed": "N#C[CH]CCCCF + hydrogen atom ([H])", "bond_dissociation_enthalpy_ev": 4.014}
{"bond": "C-H", "radicals_formed": "N#CCCC[CH]CF + hydrogen atom ([H])", "bond_dissociation_enthalpy_ev": 4.310}
{"bond": "C-H", "radicals_formed": "N#CCCCC[CH]F + hydrogen atom ([H])", "bond_dissociation_enthalpy_ev": 4.313}
{"bond": "C-H", "radicals_formed": "N#CCC[CH]CCF + hydrogen atom ([H])", "bond_dissociation_enthalpy_ev": 4.326}
{"bond": "C-H", "radicals_formed": "N#CC[CH]CCCF + hydrogen atom ([H])", "bond_dissociation_enthalpy_ev": 4.351}
{"bond": "C-F", "radicals_formed": "[CH2]CCCCC#N + fluorine atom ([F])", "bond_dissociation_enthalpy_ev": 4.910}
{"bond": "C-C", "radicals_formed": "[C]#N + [CH2]CCCCF", "bond_dissociation_enthalpy_ev": 5.265}

**O=CCC=CBr**

{"bond": "C-C", "radicals_formed": "formyl radical ([CH]=O) + [CH2]C=CBr", "bond_dissociation_enthalpy_ev": 2.942}
{"bond": "C-H", "radicals_formed": "O=C[CH]C=CBr + hydrogen atom ([H])", "bond_dissociation_enthalpy_ev": 3.469}
{"bond": "C-Br", "radicals_formed": "[CH]=CCC=O + bromine atom ([Br])", "bond_dissociation_enthalpy_ev": 3.527}
{"bond": "C-H", "radicals_formed": "O=[C]CC=CBr + hydrogen atom ([H])", "bond_dissociation_enthalpy_ev": 3.901}
{"bond": "C-C", "radicals_formed": "[CH2]C=O + [CH]=CBr", "bond_dissociation_enthalpy_ev": 4.052}
{"bond": "C-H", "radicals_formed": "O=CC[C]=CBr + hydrogen atom ([H])", "bond_dissociation_enthalpy_ev": 4.689}
{"bond": "C-H", "radicals_formed": "O=CCC=[C]Br + hydrogen atom ([H])", "bond_dissociation_enthalpy_ev": 4.750}